# Conformers (computed, isolated molecules, atoms numbered as in the SMILES, hydrogens last, ±0.004 eV)

## CN(C)C1=CCC[C@H]1S(C)(=O)=O

conformer,shape,relative energy (eV)
1,C1-N2-C4-C5 8°; C7-C8-S9-C10 80°,0.000
2,C1-N2-C4-C5 134°; C7-C8-S9-C10 178°,0.026
3,C1-N2-C4-C5 7°; C7-C8-S9-C10 -64°,0.099
4,C1-N2-C4-C5 -155°; C7-C8-S9-C10 -75°,0.162

## CC[C@H]1C[C@H]1/C=C/C(C)=O

conformer,shape,relative energy (eV)
1,C1-C2-C3-C4 -150°; C4-C5-C6-C7 -147°; C6-C7-C8-C9 0°,0.000
2,C1-C2-C3-C4 -151°; C4-C5-C6-C7 -146°; C6-C7-C8-C9 179°,0.008
3,C1-C2-C3-C4 88°; C4-C5-C6-C7 -147°; C6-C7-C8-C9 0°,0.018
4,C1-C2-C3-C4 -153°; C4-C5-C6-C7 -3°; C6-C7-C8-C9 -1°,0.043
5,C1-C2-C3-C4 83°; C4-C5-C6-C7 -9°; C6-C7-C8-C9 0°,0.064